Calculated isomers (gas phase, 298.15 K)

C7H15ClO2 (±0.8 kJ/mol)

isomer: relative enthalpy (kJ/mol)
CC(C)C[C@@H](O)[C@@H](O)CCl: 0.0
CC(C)C[C@@H](O)[C@H](O)CCl: 1.9

C7H16O (±1.5 kJ/mol)

CC[C@@H](O)CC(C)C: 0.0
CCCC(O)CCC: 6.3
CC(C)(C)CCCO: 8.8
C[C@@H](CO)C(C)(C)C: 12.9
CC(C)CCCCO: 17.5
CCCCCCCO: 23.3
CCOCC(C)(C)C: 28.2
CCCOCC(C)C: 39.6
COCCC(C)(C)C: 48.8
COCCCC(C)C: 55.0
CCCCCCOC: 62.9

C6H9BrS (±1.5 kJ/mol)

CS[C@@H]1CCC=C1Br: 0.0
C=C[C@@H](Br)S/C=C\C: 71.2
CS/C=C(\Br)C1CC1: 90.2
CC#CCC[C@@H](S)Br: 98.5
CS/C=C\[C@@H]1C[C@H]1Br: 99.2
C#CCC[C@@H](Br)SC: 115.2
C#CCCC[C@@H](S)Br: 115.6

C12H15N (±1 kJ/mol)

C=CC[C@@H]1C[C@H]1c1ccc(N)cc1: 0.0
C=CC[C@@H]1C[C@@H]1c1ccc(N)cc1: 4.6

C7H14N2 (±0.8 kJ/mol)

C1CN[C@@H]2NCC[C@@H]2C1: 0.0
C1CN[C@@H]2NCC[C@H]2C1: 5.8

C14H16F3N3O2Si (±1.4 kJ/mol)

CC[C@@](F)(C(F)F)[Si@@](C)(CC(=O)O)c1cccc2cnnnc12: 0.0
CC[C@@](F)(C(F)F)[Si@](C)(CC(=O)O)c1cccc2cnnnc12: 3.6

C4H5N3O2 (±0.8 kJ/mol)

N#C[C@@]1(N)C[C@H]1[N+](=O)[O-]: 0.0
N#C[C@@]1(N)C[C@@H]1[N+](=O)[O-]: 2.9

C7H9BrO2 (±1.9 kJ/mol)

O=C(O)[C@@H]1C=CCC[C@H]1Br: 0.0
CC(=O)[C@@H]1CC[C@@H](Br)C1=O: 28.4
O=C[C@@H]1C[C@@H](Br)CCC1=O: 40.7
C=CC[C@@H]1COC(=O)[C@H]1Br: 75.9
O=C1O[C@@H](Br)C[C@@H]1C1CC1: 85.5
C=CC/C(O)=C/C(=O)CBr: 104.3
CC(=O)C/C=C/[C@@H](Br)C=O: 122.7
O=C(/C=C\C1CC1)OCBr: 153.3